Dissociation curves (calculated, isolated molecules, molecules kept rigid in the shapes that they have in contact, zero with the same shapes far apart, ±0.1 kcal/mol)

Br and C1CCCC1, Br···C

distance (Å)	energy (kcal/mol)
3.27	-0.7
3.47	-1.5
3.67	-1.7
3.87	-1.6
4.07	-1.4
4.37	-1.1
4.67	-0.8
5.17	-0.5
5.67	-0.3
6.67	-0.1
7.67	0.0
9.67	0.0

C=CC=C=O and CC(N)=O, C···O

distance (Å)	energy (kcal/mol)
2.83	-3.0
3.03	-4.9
3.23	-5.3
3.43	-5.1
3.63	-4.5
3.93	-3.6
4.23	-2.8
4.73	-1.8
5.23	-1.2
6.23	-0.5
7.23	-0.3
9.23	-0.1

CN and O=c1cc[nH]c(=O)[nH]1, N···H

distance (Å)	energy (kcal/mol)
1.47	-5.3
1.67	-11.1
1.87	-12.3
2.07	-11.6
2.27	-10.2
2.57	-7.8
2.87	-5.8
3.37	-3.4
3.87	-2.1
4.87	-0.9
5.87	-0.4
7.87	-0.1

O=C=NCF and CN(C)C, C···N

distance (Å)	energy (kcal/mol)
2.55	-3.6
2.75	-6.5
2.95	-7.2
3.15	-6.8
3.35	-6.1
3.65	-4.7
3.95	-3.6
4.45	-2.2
4.95	-1.4
5.95	-0.6
6.95	-0.3
8.95	-0.1